**Calculated enthalpies of homolysis (gas phase, 298.15 K, ±0.6 kcal/mol)**

1-nitronaphthalene (O=[N+]([O-])c1cccc2ccccc12):

| bond | radicals formed | enthalpy of homolysis (kcal/mol) |
| --- | --- | --- |
| C-H | O=[N+]([O-])c1[c]ccc2ccccc12 + hydrogen atom ([H]) | 115.2 |
| C-H | O=[N+]([O-])c1c[c]cc2ccccc12 + hydrogen atom ([H]) | 113.8 |
| C-H | O=[N+]([O-])c1cc[c]c2ccccc12 + hydrogen atom ([H]) | 113.5 |
| C-H | O=[N+]([O-])c1cccc2[c]cccc12 + hydrogen atom ([H]) | 113.4 |
| C-H | O=[N+]([O-])c1cccc2c[c]ccc12 + hydrogen atom ([H]) | 113.1 |
| C-H | O=[N+]([O-])c1cccc2cc[c]cc12 + hydrogen atom ([H]) | 113.0 |
| C-H | O=[N+]([O-])c1cccc2ccc[c]c12 + hydrogen atom ([H]) | 112.4 |
| C-N | O=[N+][O-] + [c]1cccc2ccccc12 | 70.3 |

1-(2-hydroxyethyl)naphthalene (OCCc1cccc2ccccc12):

| bond | radicals formed | enthalpy of homolysis (kcal/mol) |
| --- | --- | --- |
| C-O | hydroxyl radical ([OH]) + [CH2]Cc1cccc2ccccc12 | 95.2 |
| C-C | [CH2]O + [CH2]c1cccc2ccccc12 | 74.2 |
| C-C | [CH2]CO + [c]1cccc2ccccc12 | 103.9 |
| O-H | [O]CCc1cccc2ccccc12 + hydrogen atom ([H]) | 105.8 |
| C-H | O[CH]Cc1cccc2ccccc12 + hydrogen atom ([H]) | 94.9 |
| C-H | OC[CH]c1cccc2ccccc12 + hydrogen atom ([H]) | 89.2 |
| C-H | OCCc1[c]ccc2ccccc12 + hydrogen atom ([H]) | 112.7 |
| C-H | OCCc1c[c]cc2ccccc12 + hydrogen atom ([H]) | 112.8 |
| C-H | OCCc1cc[c]c2ccccc12 + hydrogen atom ([H]) | 113.2 |
| C-H | OCCc1cccc2[c]cccc12 + hydrogen atom ([H]) | 113.0 |
| C-H | OCCc1cccc2c[c]ccc12 + hydrogen atom ([H]) | 112.9 |
| C-H | OCCc1cccc2cc[c]cc12 + hydrogen atom ([H]) | 112.7 |
| C-H | OCCc1cccc2ccc[c]c12 + hydrogen atom ([H]) | 111.6 |

1-mercaptonaphthalene (Sc1cccc2ccccc12):

| bond | radicals formed | enthalpy of homolysis (kcal/mol) |
| --- | --- | --- |
| C-S | sulfanyl radical ([SH]) + [c]1cccc2ccccc12 | 87.6 |
| S-H | [S]c1cccc2ccccc12 + hydrogen atom ([H]) | 78.3 |
| C-H | Sc1[c]ccc2ccccc12 + hydrogen atom ([H]) | 113.4 |
| C-H | Sc1c[c]cc2ccccc12 + hydrogen atom ([H]) | 112.9 |
| C-H | Sc1cc[c]c2ccccc12 + hydrogen atom ([H]) | 113.3 |
| C-H | Sc1cccc2[c]cccc12 + hydrogen atom ([H]) | 113.1 |
| C-H | Sc1cccc2c[c]ccc12 + hydrogen atom ([H]) | 113.0 |
| C-H | Sc1cccc2cc[c]cc12 + hydrogen atom ([H]) | 112.6 |
| C-H | Sc1cccc2ccc[c]c12 + hydrogen atom ([H]) | 111.4 |

1-(4-pyridyl)naphthalene (c1ccc2c(-c3ccncc3)cccc2c1):

| bond | radicals formed | enthalpy of homolysis (kcal/mol) |
| --- | --- | --- |
| C-C | [c]1cccc2ccccc12 + [c]1ccncc1 | 116.6 |
| C-H | [c]1ccc2c(-c3ccncc3)cccc2c1 + hydrogen atom ([H]) | 112.9 |
| C-H | [c]1ccc2cccc(-c3ccncc3)c2c1 + hydrogen atom ([H]) | 112.7 |
| C-H | [c]1cccc2cccc(-c3ccncc3)c12 + hydrogen atom ([H]) | 111.9 |
| C-H | [c]1cnccc1-c1cccc2ccccc12 + hydrogen atom ([H]) | 113.6 |
| C-H | [c]1cc(-c2cccc3ccccc23)ccn1 + hydrogen atom ([H]) | 107.2 |
| C-H | [c]1ccc2ccccc2c1-c1ccncc1 + hydrogen atom ([H]) | 113.1 |
| C-H | [c]1cc(-c2ccncc2)c2ccccc2c1 + hydrogen atom ([H]) | 112.9 |
| C-H | [c]1ccc(-c2ccncc2)c2ccccc12 + hydrogen atom ([H]) | 113.3 |
| C-H | [c]1cccc2c(-c3ccncc3)cccc12 + hydrogen atom ([H]) | 113.1 |

1-cyclopropylnaphthalene (c1ccc2c(C3CC3)cccc2c1):

| bond | radicals formed | enthalpy of homolysis (kcal/mol) |
| --- | --- | --- |
| C-C | [c]1cccc2ccccc12 + [CH]1CC1 | 112.3 |
| C-H | [c]1ccc2c(C3CC3)cccc2c1 + hydrogen atom ([H]) | 112.8 |
| C-H | [c]1ccc2cccc(C3CC3)c2c1 + hydrogen atom ([H]) | 112.5 |
| C-H | [c]1cccc2cccc(C3CC3)c12 + hydrogen atom ([H]) | 112.6 |
| C-H | c1ccc2c([C]3CC3)cccc2c1 + hydrogen atom ([H]) | 95.2 |
| C-H | [CH]1CC1c1cccc2ccccc12 + hydrogen atom ([H]) | 108.7 |
| C-H | [c]1ccc2ccccc2c1C1CC1 + hydrogen atom ([H]) | 112.5 |
| C-H | [c]1cc(C2CC2)c2ccccc2c1 + hydrogen atom ([H]) | 112.6 |
| C-H | [c]1ccc(C2CC2)c2ccccc12 + hydrogen atom ([H]) | 113.2 |
| C-H | [c]1cccc2c(C3CC3)cccc12 + hydrogen atom ([H]) | 112.9 |

1-cyclobutylnaphthalene (c1ccc2c(C3CCC3)cccc2c1):

| bond | radicals formed | enthalpy of homolysis (kcal/mol) |
| --- | --- | --- |
| C-C | [c]1cccc2ccccc12 + [CH]1CCC1 | 103.7 |
| C-H | [c]1ccc2c(C3CCC3)cccc2c1 + hydrogen atom ([H]) | 112.8 |
| C-H | [c]1ccc2cccc(C3CCC3)c2c1 + hydrogen atom ([H]) | 112.6 |
| C-H | [c]1cccc2cccc(C3CCC3)c12 + hydrogen atom ([H]) | 111.8 |
| C-H | c1ccc2c([C]3CCC3)cccc2c1 + hydrogen atom ([H]) | 85.6 |
| C-H | [CH]1CCC1c1cccc2ccccc12 + hydrogen atom ([H]) | 100.0 |
| C-H | [CH]1CC(c2cccc3ccccc23)C1 + hydrogen atom ([H]) | 100.6 |
| C-H | [c]1ccc2ccccc2c1C1CCC1 + hydrogen atom ([H]) | 112.0 |
| C-H | [c]1cc(C2CCC2)c2ccccc2c1 + hydrogen atom ([H]) | 112.5 |
| C-H | [c]1ccc(C2CCC2)c2ccccc12 + hydrogen atom ([H]) | 113.2 |
| C-H | [c]1cccc2c(C3CCC3)cccc12 + hydrogen atom ([H]) | 112.9 |